## Acidities, calculated (gas phase, 298.15 K, ±0.6 kcal/mol)

### O=C(O)C1C(Cl)OCCNC1C(F)F

ion formed,atom,deprotonation enthalpy (kcal/mol)
O=C([O-])C1C(Cl)OCCNC1C(F)F,O,328.6

### FC(F)(F)c1ccc(CS)cc1

ion formed,atom,deprotonation enthalpy (kcal/mol)
FC(F)(F)c1ccc(C[S-])cc1,S,343.2

### CC(C)(CCc1ccon1)CSC1CCC2CCCNC21

ion formed,atom,deprotonation enthalpy (kcal/mol)
CC(C)(CCc1ccon1)CSC1CCC2CCC[N-]C21,N,373.2